Computed positions (Å) and forces (eV/Å, ±0.009), distorted molecules. Atoms in the order of the SMILES, hydrogens last

# CC#C/C=C/C=C\CO

Energy above the relaxed shape: 0.25 eV

| atom | x (Å) | y (Å) | z (Å) | Fx (eV/Å) | Fy (eV/Å) | Fz (eV/Å) |
| --- | --- | --- | --- | --- | --- | --- |
| C1 | -3.46 | -2.85 | -1.08 | -0.55 | 0.99 | -2.41 |
| C2 | -2.69 | -1.63 | -0.84 | 0.23 | 0.50 | 0.51 |
| C3 | -2.03 | -0.64 | -0.58 | -0.15 | -0.16 | -0.24 |
| C4 | -1.28 | 0.55 | -0.32 | -0.79 | -0.72 | -0.02 |
| C5 | 0.03 | 0.56 | -0.06 | 0.93 | 0.12 | 0.16 |
| C6 | 0.75 | 1.78 | 0.25 | 1.31 | 0.14 | 0.42 |
| C7 | 2.09 | 1.90 | 0.52 | -2.39 | -1.26 | -0.71 |
| C8 | 3.08 | 0.80 | 0.56 | -0.71 | -0.74 | -0.51 |
| O9 | 3.71 | 0.70 | 1.81 | -1.22 | -0.24 | 2.10 |
| H10 | -3.82 | -2.81 | -2.17 | 0.55 | -0.22 | 1.45 |
| H11 | -4.36 | -2.91 | -0.50 | -0.08 | -0.07 | 0.47 |
| H12 | -2.84 | -3.71 | -0.98 | 0.20 | -0.68 | 0.20 |
| H13 | -1.84 | 1.47 | -0.28 | -0.16 | 0.32 | -0.07 |
| H14 | 0.57 | -0.38 | -0.07 | -0.07 | 0.09 | -0.03 |
| H15 | 0.16 | 2.70 | 0.31 | 0.04 | -0.20 | -0.13 |
| H16 | 2.44 | 2.86 | 0.73 | 0.67 | 1.47 | 0.39 |
| H17 | 3.87 | 0.96 | -0.14 | 0.59 | 0.28 | -0.49 |
| H18 | 2.61 | -0.15 | 0.26 | 0.07 | 0.20 | 0.21 |
| H19 | 2.98 | 0.61 | 2.50 | 1.50 | 0.18 | -1.33 |

# O=C(O)C[SiH2]c1ccc([N+](=O)[O-])cc1

Energy above the relaxed shape: 0.49 eV

| atom | x (Å) | y (Å) | z (Å) | Fx (eV/Å) | Fy (eV/Å) | Fz (eV/Å) |
| --- | --- | --- | --- | --- | --- | --- |
| O1 | 3.01 | -1.29 | 0.23 | 0.19 | -0.10 | -0.16 |
| C2 | 3.35 | -0.27 | -0.31 | 0.20 | 0.29 | -0.19 |
| O3 | 4.38 | -0.21 | -1.20 | -1.70 | 2.82 | 0.70 |
| C4 | 2.69 | 1.05 | -0.13 | -0.06 | 0.59 | -1.76 |
| Si5 | 1.06 | 1.19 | -1.21 | 2.17 | -0.87 | -0.79 |
| C6 | -0.37 | 0.42 | -0.40 | -0.90 | -0.85 | 0.85 |
| C7 | -0.30 | -0.76 | 0.36 | 1.49 | -0.12 | 0.51 |
| C8 | -1.38 | -1.31 | 1.05 | 0.68 | 1.52 | -1.71 |
| C9 | -2.57 | -0.68 | 0.86 | -2.22 | 0.59 | -0.03 |
| N10 | -3.78 | -1.26 | 1.49 | -0.40 | -1.03 | 0.83 |
| O11 | -3.62 | -2.32 | 2.16 | -0.50 | 2.06 | -1.26 |
| O12 | -4.86 | -0.67 | 1.33 | 1.29 | -0.92 | 0.33 |
| C13 | -2.77 | 0.48 | 0.09 | 2.49 | -0.79 | 0.09 |
| C14 | -1.62 | 1.03 | -0.51 | -0.99 | -1.03 | 0.82 |
| H15 | 4.71 | -1.05 | -1.26 | 1.24 | -3.07 | -0.30 |
| H16 | 2.39 | 1.17 | 0.88 | -0.14 | 0.17 | 1.05 |
| H17 | 3.37 | 1.87 | -0.47 | -0.54 | -0.55 | 0.35 |
| H18 | 1.41 | 0.48 | -2.52 | -0.29 | 0.37 | 0.65 |
| H19 | 0.82 | 2.58 | -1.50 | -0.23 | 0.60 | -0.03 |
| H20 | 0.70 | -1.21 | 0.52 | -0.68 | 0.16 | -0.25 |
| H21 | -1.29 | -2.19 | 1.59 | 0.07 | -1.34 | 1.02 |
| H22 | -3.71 | 0.93 | -0.04 | -1.04 | 0.32 | 0.06 |
| H23 | -1.73 | 1.92 | -1.04 | -0.13 | 1.20 | -0.78 |

# C/N=C(/CC(=O)OC)C(F)F

Energy above the relaxed shape: 1.71 eV

| atom | x (Å) | y (Å) | z (Å) | Fx (eV/Å) | Fy (eV/Å) | Fz (eV/Å) |
| --- | --- | --- | --- | --- | --- | --- |
| C1 | 0.31 | 1.63 | 2.81 | 0.07 | -0.05 | 0.26 |
| N2 | -0.52 | 1.11 | 1.69 | -1.70 | 0.77 | 6.45 |
| C3 | -0.13 | 0.97 | 0.58 | 4.18 | -0.30 | -6.47 |
| C4 | -0.93 | 0.29 | -0.48 | -1.16 | 3.77 | -0.29 |
| C5 | -0.48 | -0.97 | -0.90 | 1.74 | -3.10 | -0.20 |
| O6 | 0.52 | -1.43 | -0.40 | 0.33 | -0.68 | -0.22 |
| O7 | -1.19 | -1.61 | -1.83 | -0.43 | 1.42 | -0.17 |
| C8 | -0.72 | -2.88 | -2.25 | -0.87 | 0.51 | 1.09 |
| C9 | 1.34 | 1.40 | -0.03 | -0.70 | -3.74 | 8.91 |
| F10 | 1.42 | 1.16 | -1.24 | 0.66 | 0.13 | -4.84 |
| F11 | 1.62 | 2.62 | 0.39 | 0.23 | 2.55 | -0.82 |
| H12 | 1.41 | 1.47 | 2.58 | -1.21 | 0.44 | 0.59 |
| H13 | 0.08 | 2.71 | 3.01 | 0.42 | -1.00 | -0.51 |
| H14 | 0.02 | 1.10 | 3.77 | 0.43 | 0.42 | -1.47 |
| H15 | -1.90 | 0.29 | -0.10 | -1.88 | -0.45 | 0.47 |
| H16 | -0.99 | 0.97 | -1.34 | -0.05 | -0.17 | -0.17 |
| H17 | -1.42 | -3.24 | -2.93 | -1.27 | -0.33 | -1.16 |
| H18 | 0.20 | -2.84 | -2.73 | 1.81 | 0.19 | -0.43 |
| H19 | -0.76 | -3.50 | -1.41 | 0.57 | -1.03 | 0.91 |
| H20 | 2.09 | 0.76 | 0.64 | -1.15 | 0.65 | -1.92 |